# Bond lengths and angles (calculated, gas phase, atoms numbered as in the SMILES, hydrogens last)

## COC(=O)[C@@H]1[C@@H](O/C=N/O)[C@@H](SC)N[C@@]23CCC[C@@H]2CCC[C@H]13

bond	length (Å)
C1-O2	1.433
O2-C3	1.345
C3=O4	1.205
C3-C5	1.516
C5-C6	1.535
C6-O7	1.437
O7-C8	1.336
C8=N9	1.273
N9-O10	1.414
C6-C11	1.523
C11-S12	1.810
S12-C13	1.807
C11-N14	1.451
N14-C15	1.476
C15-C16	1.543
C16-C17	1.545
C17-C18	1.548
C18-C19	1.533
C19-C20	1.529
C20-C21	1.523
C21-C22	1.524
C22-C23	1.524
C23-C5	1.540
C19-C15	1.539
C23-C15	1.531

angle	value (degrees)
C1-O2-C3	114.4
O2-C3-O4	122.6
O2-C3-C5	113.3
O4-C3-C5	124.1
C3-C5-C6	114.1
C3-C5-C23	114.0
C6-C5-C23	109.4
C5-C6-O7	108.3
C5-C6-C11	111.9
O7-C6-C11	108.0
C6-O7-C8	116.4
O7-C8-N9	123.1
C8-N9-O10	108.9
C6-C11-S12	114.5

## NCC(=O)/C=C/CC(=O)O

bond	length (Å)
N1-C2	1.447
C2-C3	1.524
C3=O4	1.216
C3-C5	1.480
C5=C6	1.336
C6-C7	1.492
C7-C8	1.507
C8=O9	1.201
C8-O10	1.347

angle	value (degrees)
N1-C2-C3	115.1
C2-C3-O4	120.8
C2-C3-C5	119.3
O4-C3-C5	119.9
C3-C5-C6	124.2
C5-C6-C7	123.3
C6-C7-C8	112.2
C7-C8-O9	125.7
C7-C8-O10	111.1
O9-C8-O10	123.1

## CN[C@@H](C[C@@H](O)N[C@H]1NCC[C@@H]1[C@@H](C)Br)c1ccc(C(C)=O)nc1

bond	length (Å)
C1-N2	1.460
N2-C3	1.469
C3-C4	1.529
C4-C5	1.523
C5-O6	1.428
C5-N7	1.430
N7-C8	1.461
C8-N9	1.461
N9-C10	1.456
C10-C11	1.522
C11-C12	1.545
C12-C13	1.517
C13-C14	1.514
C13-Br15	1.969
C3-C16	1.513
C16:C17	1.395
C17:C18	1.384
C18:C19	1.394
C19-C20	1.503
C20-C21	1.500
C20=O22	1.214
C19:N23	1.335
N23:C24	1.334
C12-C8	1.546
C24:C16	1.392

angle	value (degrees)
C1-N2-C3	113.2
N2-C3-C4	110.4
N2-C3-C16	113.1
C4-C3-C16	111.2
C3-C4-C5	113.8
C4-C5-O6	111.1
C4-C5-N7	109.8
O6-C5-N7	111.2
C5-N7-C8	115.1
N7-C8-N9	116.9
N7-C8-C12	109.8
N9-C8-C12	103.5
C8-N9-C10	106.0
N9-C10-C11	101.2

## c1ccc(Cc2cccc(CC3CC3)c2)cc1

bond	length (Å)
C1:C2	1.393
C2:C3	1.388
C3:C4	1.397
C4-C5	1.510
C5-C6	1.510
C6:C7	1.391
C7:C8	1.393
C8:C9	1.388
C9:C10	1.397
C10-C11	1.505
C11-C12	1.511
C12-C13	1.500
C13-C14	1.507
C10:C15	1.391
C4:C16	1.392
C16:C17	1.393
C17:C1	1.389
C15:C6	1.396
C14-C12	1.500

angle	value (degrees)
C2-C1-C17	119.6
C1-C2-C3	120.2
C2-C3-C4	120.7
C3-C4-C5	120.2
C3-C4-C16	118.7
C5-C4-C16	121.2
C4-C5-C6	112.6
C5-C6-C7	121.2
C5-C6-C15	119.9
C7-C6-C15	118.8
C6-C7-C8	120.3
C7-C8-C9	120.1
C8-C9-C10	120.5
C9-C10-C11	120.5